Conformers (calculated, isolated molecules, atoms numbered as in the SMILES, hydrogens last, ±0.4 kJ/mol):

**N#C[C@H]1CCCC[C@@H]1[N+](=O)[O-]**

conformer	shape	relative energy (kJ/mol)
1	C7-C8-N9-O10 -144°; C2 on C3 axial; N9 on C8 axial	0.0
2	C7-C8-N9-O10 -84°; C2 on C3 equatorial; N9 on C8 equatorial	0.5
3	C7-C8-N9-O10 -88°	23.6
4	C7-C8-N9-O10 -77°	27.7

**NC(=O)[C@H]1CCCC[C@H]1C(=O)O**

conformer	shape	relative energy (kJ/mol)
1	H13-N1-C2-O3 161°; N1-C2-C4-C5 -41°; C8-C9-C10-O11 107°; C9-C10-O12-H25 178°; C2 on C4 equatorial; C10 on C9 axial; hydrogen bond N1-H···O11 2.14 Å	0.0
2	H13-N1-C2-O3 -164°; N1-C2-C4-C5 68°; C8-C9-C10-O11 157°; C9-C10-O12-H25 -179°; C2 on C4 axial; C10 on C9 equatorial	1.0
3	H13-N1-C2-O3 3°; N1-C2-C4-C5 61°; C8-C9-C10-O11 -2°; C9-C10-O12-H25 -1°; C2 on C4 equatorial; C10 on C9 axial; hydrogen bond O12-H···O3 1.66 Å	1.3
4	H13-N1-C2-O3 -4°; N1-C2-C4-C5 64°; C8-C9-C10-O11 -117°; C9-C10-O12-H25 9°; C2 on C4 axial; C10 on C9 equatorial; hydrogen bond O12-H···O3 1.74 Å	5.4
5	H13-N1-C2-O3 163°; N1-C2-C4-C5 11°; C8-C9-C10-O11 -39°; C9-C10-O12-H25 176°; C2 on C4 equatorial; C10 on C9 axial	6.0

**NC(=O)[C@H]1CCCC[C@@H]1C(=O)O**

conformer	shape	relative energy (kJ/mol)
1	H13-N1-C2-O3 -158°; N1-C2-C4-C5 135°; C8-C9-C10-O11 -97°; C9-C10-O12-H25 -177°; C2 on C4 equatorial; C10 on C9 equatorial	0.0
2	H13-N1-C2-O3 -2°; N1-C2-C4-C5 82°; C8-C9-C10-O11 -20°; C9-C10-O12-H25 8°; C2 on C4 equatorial; C10 on C9 equatorial; hydrogen bond O12-H···O3 1.84 Å	6.9
3	H13-N1-C2-O3 -159°; N1-C2-C4-C5 134°; C8-C9-C10-O11 -93°; C9-C10-O12-H25 6°; C2 on C4 equatorial; C10 on C9 equatorial	17.7
4	H13-N1-C2-O3 -8°; N1-C2-C4-C5 150°; C8-C9-C10-O11 -118°; C9-C10-O12-H25 180°; hydrogen bond N1-H···O11 2.23 Å	21.8
5	H13-N1-C2-O3 -179°; N1-C2-C4-C5 47°; C8-C9-C10-O11 -14°; C9-C10-O12-H25 1°; hydrogen bond O12-H···O3 1.76 Å	26.7